Computed electron affinities of radicals (isolated molecules, 298.15 K, ±0.6 kcal/mol):

{"radical": "O=C1[CH]C(CO)CN1[N+](=O)[O-]", "anion": "O=C1[CH-]C(CO)CN1[N+](=O)[O-]", "electron_affinity_kcal_per_mol": 63.3}
{"radical": "[O]CC1CC(=O)N([N+](=O)[O-])C1", "anion": "O=C1CC(C[O-])CN1[N+](=O)[O-]", "electron_affinity_kcal_per_mol": 65.4}
{"radical": "CC(C)c1cncc(C[O])c1", "anion": "CC(C)c1cncc(C[O-])c1", "electron_affinity_kcal_per_mol": 54.6}
{"radical": "[CH2]C(=O)Oc1cccc(CO)n1", "anion": "[CH2-]C(=O)Oc1cccc(CO)n1", "electron_affinity_kcal_per_mol": 57.3}
{"radical": "CC(=O)Oc1cccc(C[O])n1", "anion": "CC(=O)Oc1cccc(C[O-])n1", "electron_affinity_kcal_per_mol": 55.5}
{"radical": "CN(C)C=C=Cc1ccc([NH])cc1", "anion": "CN(C)C=C=Cc1ccc([NH-])cc1", "electron_affinity_kcal_per_mol": 41.5}
{"radical": "C=Cc1cccc(C(=O)[N]CO)c1", "anion": "C=Cc1cccc(C(=O)[N-]CO)c1", "electron_affinity_kcal_per_mol": 75.8}
{"radical": "C=Cc1cccc(C(=O)NC[O])c1", "anion": "C=Cc1cccc(C(=O)NC[O-])c1", "electron_affinity_kcal_per_mol": 64.7}
{"radical": "C=CC=NC[NH]", "anion": "C=CC=NC[NH-]", "electron_affinity_kcal_per_mol": 24.5}
{"radical": "N#Cc1ccc(CC([O])=CC2CC2)cc1", "anion": "N#Cc1ccc(CC([O-])=CC2CC2)cc1", "electron_affinity_kcal_per_mol": 50.2}
{"radical": "[CH2]C(=O)C1CC(=O)N(C(C)(C)C)C1", "anion": "[CH2-]C(=O)C1CC(=O)N(C(C)(C)C)C1", "electron_affinity_kcal_per_mol": 53.9}
{"radical": "CC(=O)[C]1CC(=O)N(C(C)(C)C)C1", "anion": "CC(=O)[C-]1CC(=O)N(C(C)(C)C)C1", "electron_affinity_kcal_per_mol": 44.8}
{"radical": "CC(=O)C1[CH]C(=O)N(C(C)(C)C)C1", "anion": "CC(=O)C1[CH-]C(=O)N(C(C)(C)C)C1", "electron_affinity_kcal_per_mol": 44.6}